Calculated reaction energies (isolated molecules, 298.15 K, ±2 to 5 kJ/mol)

| reaction | type | ΔH (kJ/mol) | ΔG (kJ/mol) |
| --- | --- | --- | --- |
| CCc1ncncn1 + nitric acid, O[N+](=O)[O-] -> CCc1ncnc([N+](=O)[O-])n1 + water, O | nitration of the aromatic ring with nitric acid | -96 | -91 |
| CCc1ncnn1C(F)(F)S(C)(=O)=O + chlorine, ClCl -> CCc1nc(Cl)nn1C(F)(F)S(C)(=O)=O + hydrogen chloride, Cl | chlorination of the aromatic ring | -111 | -109 |
| CCc1ncoc1NC + chlorine, ClCl -> CCc1ncoc1NCCl + hydrogen chloride, Cl | chlorination of a saturated carbon | -129 | -123 |
| CCc1nn[nH]c1NO + chlorine, ClCl -> ONc1[nH]nnc1CCCl + hydrogen chloride, Cl | chlorination of a saturated carbon | -131 | -126 |
| CCc1nnc(C)[nH]1 + methane, C -> ethane, CC + Cc1nnc(C)[nH]1 | exchange of groups with methane | 9 | 8 |
| CCc1nnc(CO)o1 -> CCc1nnc(C=O)o1 + hydrogen, [H][H] | loss of hydrogen from the alcohol | 85 | 51 |
| CCc1nnc(CO)s1 -> CCc1nnc(C=O)s1 + hydrogen, [H][H] | loss of hydrogen from the alcohol | 73 | 39 |
| CCc1nnc(N=Cc2c(Br)cc3c(c2C(C)=O)OCC3F)s1 + methylamine, CN -> CCc1nnc(N=Cc2c(Br)cc3c(c2C(C)=NC)OCC3F)s1 + water, O | imine formation with methylamine | -5 | -2 |
| CCc1nnc[nH]1 + nitric acid, O[N+](=O)[O-] -> CCc1nnc([N+](=O)[O-])[nH]1 + water, O | nitration of the aromatic ring with nitric acid | -98 | -92 |
| CCc1nncc(C(=O)Nc2cnncn2)c1OC + methane, C -> CCc1nncc(C)c1OC + O=CNc1cnncn1 | exchange of groups with methane | 30 | 15 |
| CCc1nncc(NC(=O)c2ccncc2)c1Br + nitric acid, O[N+](=O)[O-] -> CCc1nncc(NC(=O)c2ccnc([N+](=O)[O-])c2)c1Br + water, O | nitration of the aromatic ring with nitric acid | -115 | -107 |
| CCc1nnccc1F + methane, C -> ethane, CC + Cc1nnccc1F | exchange of groups with methane | 10 | 6 |